**Computed bonds broken and formed (gas phase, 298.15 K, bond dissociation enthalpies in kcal/mol, machine-learned potential, ±0.4 kcal/mol)**

CC(S)CCCl + hydrogen sulfide, S → CC(S)CS + chloromethane, CCl; broken C-C in CC(S)CCCl 88.3, S-H in hydrogen sulfide, S 90.9; formed C-S in CC(S)CS 74.3, C-H in chloromethane, CCl 99.1; ΔH 179.2 - 173.4 = 5.8 kcal/mol

CC(S)CCS + hydrogen peroxide, OO → methanol, CO + OC(S)CCS; broken C-C in CC(S)CCS 84.0, O-O in hydrogen peroxide, OO 50.1; formed C-O in methanol, CO 91.8, C-O in OC(S)CCS 90.3; ΔH 134.1 - 182.1 = -48.0 kcal/mol